Conformers, computed (isolated molecules, atoms numbered as in the SMILES, hydrogens last, ±0.1 kcal/mol)

NS(=O)(=O)c1ccnc(N(C=O)C(=O)CC(F)F)c1

conformer	shape	ΔE (kcal/mol)
1	H20-N1-S2-O3 138°; N1-S2-C5-C6 -91°; N8-C9-N10-C11 126°; C9-N10-C11-O12 3°; C9-N10-C13-O14 166°	0.00
2	H20-N1-S2-O3 5°; N1-S2-C5-C6 -93°; N8-C9-N10-C11 120°; C9-N10-C11-O12 2°; C9-N10-C13-O14 175°	0.90
3	H20-N1-S2-O3 -6°; N1-S2-C5-C6 -142°; N8-C9-N10-C11 -129°; C9-N10-C11-O12 -3°; C9-N10-C13-O14 -164°	1.15
4	H20-N1-S2-O3 -2°; N1-S2-C5-C6 90°; N8-C9-N10-C11 47°; C9-N10-C11-O12 -180°; C9-N10-C13-O14 -5°	1.45
5	H20-N1-S2-O3 128°; N1-S2-C5-C6 93°; N8-C9-N10-C11 -127°; C9-N10-C11-O12 -2°; C9-N10-C13-O14 -161°	2.20

NS(=O)(=O)c1ccnc(NS(=O)(=O)c2nscc2[N+](=O)[O-])c1F

conformer	shape	ΔE (kcal/mol)
1	H24-N1-S2-O3 -177°; N1-S2-C5-C6 -128°; N8-C9-N10-S11 98°; C9-N10-S11-O12 47°; N10-S11-C14-N15 113°; hydrogen bond N10-H···O21 2.07 Å	0.00
2	H24-N1-S2-O3 -143°; N1-S2-C5-C6 124°; N8-C9-N10-S11 99°; C9-N10-S11-O12 48°; N10-S11-C14-N15 114°; hydrogen bond N10-H···O20 2.06 Å	1.43
3	H24-N1-S2-O3 131°; N1-S2-C5-C6 124°; N8-C9-N10-S11 0°; C9-N10-S11-O12 176°; N10-S11-C14-N15 15°	1.82
4	H24-N1-S2-O3 6°; N1-S2-C5-C6 -123°; N8-C9-N10-S11 0°; C9-N10-S11-O12 -51°; N10-S11-C14-N15 15°	2.18

NS(=O)(=O)c1ccnc(O[C@@H]2OC[C@@H]2COc2nnns2)c1F

conformer	shape	ΔE (kcal/mol)
1	H24-N1-S2-O3 173°; N1-S2-C5-C6 -120°; N8-C9-O10-C11 7°; C9-O10-C11-O12 -171°; C13-C14-C15-O16 171°; hydrogen bond N1-H···N19 2.22 Å	0.00
2	H24-N1-S2-O3 -141°; N1-S2-C5-C6 128°; N8-C9-O10-C11 6°; C9-O10-C11-O12 -167°; C13-C14-C15-O16 -168°	4.83
3	H24-N1-S2-O3 156°; N1-S2-C5-C6 -36°; N8-C9-O10-C11 3°; C9-O10-C11-O12 -180°; C13-C14-C15-O16 -47°	4.85
4	H24-N1-S2-O3 -130°; N1-S2-C5-C6 -124°; N8-C9-O10-C11 -9°; C9-O10-C11-O12 -170°; C13-C14-C15-O16 69°	5.72
5	H24-N1-S2-O3 -7°; N1-S2-C5-C6 125°; N8-C9-O10-C11 4°; C9-O10-C11-O12 -177°; C13-C14-C15-O16 -56°	6.26

NS(=O)(=O)c1ccnc2cccc(C(=O)CNCc3ccco3)c12

conformer	shape	ΔE (kcal/mol)
1	H25-N1-S2-O3 -175°; N1-S2-C5-C6 -96°; C12-C13-C14-O15 120°; C13-C14-C16-N17 -26°; C14-C16-N17-C18 -178°; hydrogen bond N1-H···O15 1.88 Å; hydrogen bond N17-H···O4 2.30 Å	0.00
2	H25-N1-S2-O3 101°; N1-S2-C5-C6 94°; C12-C13-C14-O15 -120°; C13-C14-C16-N17 35°; C14-C16-N17-C18 -175°; hydrogen bond N1-H···O15 1.93 Å; hydrogen bond N17-H···O3 2.22 Å	1.18
3	H25-N1-S2-O3 -31°; N1-S2-C5-C6 97°; C12-C13-C14-O15 -117°; C13-C14-C16-N17 -165°; C14-C16-N17-C18 68°; hydrogen bond N1-H···O15 1.92 Å	1.29
4	H25-N1-S2-O3 174°; N1-S2-C5-C6 99°; C12-C13-C14-O15 -118°; C13-C14-C16-N17 -176°; C14-C16-N17-C18 -160°; hydrogen bond N1-H···O15 1.88 Å	1.75
5	H25-N1-S2-O3 40°; N1-S2-C5-C6 98°; C12-C13-C14-O15 -118°; C13-C14-C16-N17 -172°; C14-C16-N17-C18 -160°; hydrogen bond N1-H···O15 1.88 Å	1.88

NS(=O)(=O)c1ccncc1Br

conformer	shape	ΔE (kcal/mol)
1	H12-N1-S2-O3 179°; N1-S2-C5-C6 120°	0.00
2	H12-N1-S2-O3 126°; N1-S2-C5-C6 120°	0.43
3	H12-N1-S2-O3 2°; N1-S2-C5-C6 0°	2.60

NS(=O)(=O)c1ccncc1/C=N/OC(F)(F)F

conformer	shape	ΔE (kcal/mol)
1	H18-N1-S2-O3 -17°; N1-S2-C5-C6 -119°; C9-C10-C11-N12 27°; C11-N12-O13-C14 -178°; N12-O13-C14-F15 -180°	0.00
2	H18-N1-S2-O3 -22°; N1-S2-C5-C6 113°; C9-C10-C11-N12 -159°; C11-N12-O13-C14 176°; N12-O13-C14-F15 -62°; hydrogen bond N1-H···N12 2.27 Å	0.23
3	H18-N1-S2-O3 1°; N1-S2-C5-C6 0°; C9-C10-C11-N12 -1°; C11-N12-O13-C14 180°; N12-O13-C14-F15 61°	1.11